Conformers, computed (isolated molecules, atoms numbered as in the SMILES, hydrogens last, machine-learned potential, ±0.4 kJ/mol)

CC(C)[C@@H]1CCC[C@H]1P(=O)(O)O:

conformer: shape | relative energy (kJ/mol)
1: C1-C2-C4-C5 -56°; C7-C8-P9-O10 175°; C8-P9-O11-H28 139°; C8-P9-O12-H29 -146° | 0.0
2: C1-C2-C4-C5 -57°; C7-C8-P9-O10 -60°; C8-P9-O11-H28 -143°; C8-P9-O12-H29 140° | 3.3
3: C1-C2-C4-C5 -57°; C7-C8-P9-O10 62°; C8-P9-O11-H28 -143°; C8-P9-O12-H29 140° | 3.7
4: C1-C2-C4-C5 57°; C7-C8-P9-O10 63°; C8-P9-O11-H28 -139°; C8-P9-O12-H29 145° | 5.2
5: C1-C2-C4-C5 65°; C7-C8-P9-O10 -48°; C8-P9-O11-H28 141°; C8-P9-O12-H29 -142° | 6.9

O/N=C/c1nccs1:

1: H9-O1-N2-C3 180°; N2-C3-C4-N5 180° | 0.0
2: H9-O1-N2-C3 -180°; N2-C3-C4-N5 0° | 16.4

12
O/N=C/c1nccs1 conformer 1, 0.0 kJ/mol
O -0.5662 1.5083 -3.0797
N -0.8367 0.8808 -1.8686
C 0.2443 0.6379 -1.2335
C 0.1776 -0.0175 0.0612
N 1.2512 -0.2939 0.7536
C 0.9107 -0.9083 1.9293
C -0.4242 -1.0982 2.1281
S -1.3114 -0.4882 0.7988
H -1.4410 1.6317 -3.4548
H 1.2225 0.9019 -1.6209
H 1.6882 -1.2017 2.6157
H -0.9150 -1.5529 2.9709

12
O/N=C/c1nccs1 conformer 2, 16.4 kJ/mol
O 0.5803 -2.6551 -2.1624
N 0.8122 -1.4672 -1.4721
C -0.1832 -1.2029 -0.7162
C -0.1843 -0.0029 0.1097
N 0.7587 0.8976 0.1737
C 0.4118 1.8857 1.0505
C -0.8011 1.7455 1.6623
S -1.5522 0.3117 1.1243
H 1.3808 -2.7518 -2.6836
H -1.0442 -1.8645 -0.6777
H 1.0909 2.7073 1.2127
H -1.2696 2.3966 2.3789

O/N=C\c1nccs1:

1: H9-O1-N2-C3 -180°; N2-C3-C4-N5 -180° | 0.0
2: H9-O1-N2-C3 0°; N2-C3-C4-N5 0°; hydrogen bond O1-H···N5 1.79 Å | 5.5
3: H9-O1-N2-C3 -180°; N2-C3-C4-N5 0° | 24.0

12
O/N=C\c1nccs1 conformer 1, 0.0 kJ/mol
O 0.0361 -2.0541 -1.6175
N 1.3128 -1.4904 -1.6331
C 1.3820 -0.4700 -0.8626
C 0.3532 0.1286 -0.0276
N 0.6434 1.1889 0.6930
C -0.4447 1.5976 1.4042
C -1.5749 0.8501 1.2303
S -1.2765 -0.4202 0.1341
H 0.1251 -2.7941 -2.2221
H 2.3471 0.0151 -0.8292
H -0.3631 2.4608 2.0449
H -2.5405 0.9877 1.6855

12
O/N=C\c1nccs1 conformer 2, 5.5 kJ/mol
O -0.6299 -2.5160 -0.8802
N -0.6873 -2.5218 0.4801
C -0.4264 -1.4205 1.0992
C -0.0651 -0.1452 0.5073
N 0.0417 0.0730 -0.7841
C 0.4041 1.3682 -1.0337
C 0.5748 2.1474 0.0712
S 0.2738 1.2370 1.4852
H -0.3861 -1.6151 -1.1860
H -0.4880 -1.4865 2.1762
H 0.5324 1.6949 -2.0525
H 0.8560 3.1846 0.1172

12
O/N=C\c1nccs1 conformer 3, 24.0 kJ/mol
O -0.0060 1.3270 2.2746
N -1.0274 1.8146 1.4818
C -1.1119 1.2328 0.3422
C -0.3101 0.1572 -0.2284
N 0.7055 -0.4709 0.3029
C 1.1834 -1.4180 -0.5569
C 0.5362 -1.5223 -1.7552
S -0.7325 -0.3887 -1.8251
H -0.0933 1.8641 3.0661
H -1.9131 1.6190 -0.2741
H 2.0252 -2.0216 -0.2575
H 0.7440 -2.1932 -2.5703

CP(C)[C@@H]1CC[C@H](CCl)C1:

1: C1-P2-C4-C5 -173°; C6-C7-C8-Cl9 179° | 0.0
2: C1-P2-C4-C5 -171°; C6-C7-C8-Cl9 65° | 0.5
3: C1-P2-C4-C5 -72°; C6-C7-C8-Cl9 63° | 3.6
4: C1-P2-C4-C5 46°; C6-C7-C8-Cl9 65° | 4.6
5: C1-P2-C4-C5 -56°; C6-C7-C8-Cl9 180° | 5.1

N#CC[C@@](O)(C#N)CF:

1: C2-C3-C4-O5 66°; C3-C4-O5-H12 -170°; C3-C4-C8-F9 175° | 0.0
2: C2-C3-C4-O5 174°; C3-C4-O5-H12 -174°; C3-C4-C8-F9 171° | 0.3
3: C2-C3-C4-O5 -55°; C3-C4-O5-H12 57°; C3-C4-C8-F9 53° | 2.0
4: C2-C3-C4-O5 57°; C3-C4-O5-H12 -54°; C3-C4-C8-F9 -55° | 3.4
5: C2-C3-C4-O5 178°; C3-C4-O5-H12 177°; C3-C4-C8-F9 55° | 4.7

14
N#CC[C@@](O)(C#N)CF conformer 1, 0.0 kJ/mol
N -1.4999 -1.4259 -2.3055
C -0.5660 -1.0261 -1.7551
C 0.5983 -0.4760 -1.0631
C 0.2609 -0.0633 0.3742
O -0.0539 -1.2379 1.0719
C 1.4628 0.5861 0.9531
N 2.4036 1.1010 1.3839
C -0.9073 0.9138 0.4180
F -1.2138 1.1385 1.7462
H 1.3831 -1.2291 -1.0218
H 0.9763 0.3794 -1.6212
H -0.4187 -0.9897 1.9280
H -0.6517 1.8649 -0.0459
H -1.7738 0.4643 -0.0626

14
N#CC[C@@](O)(C#N)CF conformer 2, 0.3 kJ/mol
N -1.2308 -1.9098 2.0160
C -1.2846 -1.1056 1.1880
C -1.3135 -0.1102 0.1194
C 0.0774 0.4425 -0.2073
O -0.1105 1.2731 -1.3244
C 0.5986 1.2235 0.9395
N 1.0022 1.8359 1.8328
C 1.0504 -0.6818 -0.5398
F 2.2141 -0.1026 -1.0070
H -1.9644 0.7151 0.4000
H -1.7105 -0.5620 -0.7884
H 0.7570 1.5624 -1.6266
H 1.2840 -1.2859 0.3343
H 0.6306 -1.2946 -1.3364

14
N#CC[C@@](O)(C#N)CF conformer 3, 2.0 kJ/mol
N 2.5005 1.5275 -1.2601
C 1.4509 1.0447 -1.2223
C 0.1622 0.3724 -1.0875
C -0.0132 -0.1513 0.3493
O 1.0488 -0.9816 0.7310
C -0.1649 0.9875 1.2861
N -0.3047 1.8748 2.0137
C -1.2867 -0.9835 0.4496
F -1.2804 -1.9499 -0.5277
H 0.1308 -0.4816 -1.7606
H -0.6421 1.0598 -1.3456
H 1.8792 -0.5007 0.6423
H -1.3186 -1.4676 1.4229
H -2.1618 -0.3505 0.3090

14
N#CC[C@@](O)(C#N)CF conformer 4, 3.4 kJ/mol
N 2.0702 -1.0377 -1.8312
C 1.6494 -0.2529 -1.0939
C 1.0418 0.6390 -0.1096
C -0.1932 -0.0525 0.5011
O 0.1282 -1.2951 1.0782
C -0.6976 0.8060 1.5872
N -1.0904 1.5140 2.4111
C -1.2903 -0.2578 -0.5429
F -1.6039 0.9481 -1.1302
H 0.7493 1.5745 -0.5827
H 1.7619 0.8487 0.6789
H 0.5795 -1.8302 0.4149
H -0.9268 -0.9373 -1.3147
H -2.1779 -0.6668 -0.0664

CC(=O)COC(=O)COO:

1: C1-C2-C4-O5 -177°; C2-C4-O5-C6 81°; C4-O5-C6-O7 12°; O5-C6-C8-O9 40°; C6-C8-O9-O10 65°; hydrogen bond O10-H···O3 2.01 Å | 0.0
2: C1-C2-C4-O5 -176°; C2-C4-O5-C6 71°; C4-O5-C6-O7 9°; O5-C6-C8-O9 -169°; C6-C8-O9-O10 -69°; hydrogen bond O10-H···O7 2.13 Å | 1.1
3: C1-C2-C4-O5 177°; C2-C4-O5-C6 -73°; C4-O5-C6-O7 -7°; O5-C6-C8-O9 -177°; C6-C8-O9-O10 -67°; hydrogen bond O10-H···O7 2.17 Å | 1.2
4: C1-C2-C4-O5 6°; C2-C4-O5-C6 79°; C4-O5-C6-O7 -1°; O5-C6-C8-O9 -177°; C6-C8-O9-O10 -67°; hydrogen bond O10-H···O7 2.20 Å | 4.3
5: C1-C2-C4-O5 -7°; C2-C4-O5-C6 -78°; C4-O5-C6-O7 4°; O5-C6-C8-O9 -170°; C6-C8-O9-O10 -69°; hydrogen bond O10-H···O7 2.15 Å | 4.5

18
CC(=O)COC(=O)COO conformer 1, 0.0 kJ/mol
C 1.1431 1.6823 2.1286
C 0.3703 0.7206 1.2759
O -0.8384 0.7104 1.2216
C 1.2012 -0.2615 0.4684
O 0.3681 -1.0685 -0.3374
C -0.0334 -0.4910 -1.4906
O 0.4325 0.5245 -1.9296
C -1.1418 -1.2966 -2.1379
O -2.0579 -1.7812 -1.1918
O -2.6915 -0.6076 -0.6272
H 1.8624 1.1482 2.7494
H 0.4629 2.2540 2.7507
H 1.7065 2.3573 1.4838
H 1.9299 0.2832 -0.1319
H 1.7248 -0.9309 1.1491
H -0.7180 -2.1828 -2.6122
H -1.6254 -0.6655 -2.8812
H -2.0954 -0.3950 0.1124

18
CC(=O)COC(=O)COO conformer 2, 1.1 kJ/mol
C 1.0531 -2.8728 0.3039
C 0.9810 -1.4010 0.0100
O 1.1495 -0.9301 -1.0872
C 0.6691 -0.5142 1.2062
O 0.5289 0.8429 0.8203
C -0.5850 1.1060 0.1211
O -1.4815 0.3194 -0.0432
C -0.5545 2.5128 -0.4283
O -1.7972 2.8898 -0.9518
O -1.9952 2.1039 -2.1499
H 1.6907 -3.0662 1.1665
H 1.4292 -3.4013 -0.5656
H 0.0541 -3.2362 0.5469
H 1.5004 -0.5448 1.9078
H -0.2321 -0.8734 1.7028
H -0.3389 3.2161 0.3754
H 0.2340 2.5741 -1.1806
H -2.3056 1.2750 -1.7544

18
CC(=O)COC(=O)COO conformer 3, 1.2 kJ/mol
C -2.5137 -0.0700 -1.9279
C -1.0778 -0.0971 -1.4850
O -0.2982 -0.9618 -1.7982
C -0.6519 1.0626 -0.5970
O 0.6902 0.9170 -0.1650
C 0.8721 -0.0364 0.7612
O -0.0213 -0.6376 1.2981
C 2.3434 -0.2199 1.0525
O 2.5644 -1.2500 1.9739
O 2.0163 -0.7975 3.2340
H -3.1609 -0.2101 -1.0617
H -2.6895 -0.8634 -2.6463
H -2.7609 0.8957 -2.3689
H -1.3288 1.1389 0.2539
H -0.6882 1.9888 -1.1675
H 2.7653 0.7256 1.3973
H 2.8477 -0.5250 0.1357
H 1.0919 -1.0599 3.1109

18
CC(=O)COC(=O)COO conformer 4, 4.3 kJ/mol
C -1.5584 -1.1132 0.9988
C -1.7483 0.3437 1.3072
O -2.8133 0.8241 1.6137
C -0.5396 1.2692 1.2745
O 0.6627 0.6493 0.8021
C 0.7563 0.5239 -0.5279
O -0.0948 0.8730 -1.3044
C 2.0614 -0.1383 -0.9103
O 2.2163 -0.2170 -2.2983
O 1.2096 -1.1435 -2.7688
H -1.2903 -1.2363 -0.0508
H -2.4844 -1.6407 1.2015
H -0.7455 -1.5261 1.5954
H -0.7862 2.1361 0.6670
H -0.3228 1.5832 2.2918
H 2.8937 0.4663 -0.5500
H 2.1116 -1.1242 -0.4438
H 0.4719 -0.5293 -2.8976